Bracelet cut from copper, Cu52, computed

Root-mean-square spreads of the atoms along three axes (Å): as cut 5.5 × 4.9 × 1.0, relaxed 2.9 × 2.6 × 1.7

Energy released: 31.0 eV, error not measured

---

Cactus cut from silicon carbide, C19H40Si16, heated, 1.5 ps at each temperature

temperature (K)  bonds left from before heating  pieces  outcome
300              100%                            1       holds its shape
700              100%                            1       holds its shape
1100             100%                            1       holds its shape
1600             100%                            1       holds its shape
2200             100%                            1       holds its shape

---

Chair cut from potassium bromide, K19Br19

Root-mean-square spreads of the atoms along three axes (Å): as cut 5.6 × 3.9 × 3.4, relaxed 4.1 × 3.3 × 2.0

Energy released: 11.3 eV, ±2%

As cut (Å):
K (-6.38, -6.42, -6.39); Br (-6.39, -6.44, -3.19); K (-6.43, -6.40, -0.02); Br (-6.39, -3.21, -6.40); K (-6.39, -3.22, -3.17); Br (-6.42, -3.18, -0.01); K (-6.40, -3.19, 3.21); Br (-6.38, -3.16, 6.41); K (-6.41, 0.01, 0.01); Br (-6.38, 0.00, 3.21); K (-6.38, 0.01, 6.39); Br (-6.39, 3.20, -0.01); K (-6.40, 3.21, 3.21); Br (-6.40, 3.22, 6.40); Br (-6.36, 6.40, -9.58); K (-6.38, 6.39, -6.40); Br (-6.37, 6.42, -3.21); K (-6.43, 6.38, 0.01); Br (-6.40, 6.41, 3.23); K (-6.37, 6.40, 6.40); K (-3.18, -3.19, -0.01); Br (-3.19, 0.03, 0.01); K (-3.18, 3.19, -0.01); Br (-3.16, 6.38, 0.02); Br (0.02, -3.17, -0.00); K (-0.03, -0.01, -0.00); Br (0.03, 3.21, -0.01); K (-0.02, 6.39, -0.02); K (3.24, -3.17, 0.03); Br (3.20, -0.03, -0.05); K (3.20, 3.17, 0.02); Br (3.21, 6.39, -6.43); K (3.20, 6.41, -3.18); Br (3.20, 6.38, -0.01); Br (6.37, 6.37, -9.64); K (6.37, 6.38, -6.40); Br (6.39, 6.38, -3.21); K (6.43, 6.44, 0.02)

Relaxed (Å):
K (-0.73, -0.46, -5.09); Br (-2.82, -2.80, -4.23); K (-5.64, -3.31, -3.11); Br (-2.02, 1.30, -2.71); K (-3.11, -1.31, -1.50); Br (-5.40, -2.99, 0.26); K (-6.91, -2.65, 3.08); Br (-4.39, -2.26, 4.78); K (-6.30, 0.23, 0.18); Br (-7.63, 0.40, 3.04); K (-4.67, 0.84, 4.27); Br (-6.25, 3.36, -0.26); K (-7.65, 3.63, 2.57); Br (-4.79, 3.96, 3.98); Br (-6.11, -0.28, -2.88); K (-4.90, 2.61, -3.03); Br (-3.64, 5.53, -2.61); K (-5.95, 6.53, -0.55); Br (-7.77, 6.72, 2.04); K (-5.19, 7.03, 3.70); K (-2.73, -2.52, 2.17); Br (-3.27, 0.60, 1.36); K (-3.28, 3.93, 1.04); Br (-3.39, 7.24, 1.21); Br (-0.44, -2.19, 0.10); K (-0.28, 1.04, 0.02); Br (-0.24, 4.21, -0.07); K (-1.25, 7.07, -1.07); K (2.06, -2.08, -1.76); Br (2.61, 1.00, -1.26); K (-0.88, 4.07, -3.39); Br (0.73, 2.59, -5.69); K (2.49, 5.21, -5.64); Br (1.11, 6.53, -3.15); Br (2.13, -1.71, -4.79); K (3.30, 1.15, -4.39); Br (4.66, 3.94, -3.92); K (2.73, 4.21, -1.44)

---

Letter cut from gold, Au34

Root-mean-square spreads of the atoms along three axes (Å): as cut 3.9 × 3.9 × 1.0, relaxed 3.4 × 2.6 × 1.4

Energy released: 17.4 eV, error not measured

---

Rocket cut from silicon, H40Si46, heated, 1.5 ps at each temperature

| temperature (K) | bonds left from before heating | pieces | outcome |
| --- | --- | --- | --- |
| 300 | 100% | 1 | holds its shape |
| 700 | 100% | 1 | holds its shape |
| 1100 | 100% | 1 | holds its shape |
| 1600 | 100% | 1 | holds its shape |
| 2200 | 100% | 1 | holds its shape |

---

Windmill cut from potassium bromide, K20Br20, heated, 1.5 ps at each temperature

| temperature (K) | bonds left from before heating | pieces | outcome |
| --- | --- | --- | --- |
| 300 | 99% | 1 | bends but holds |
| 700 | 96% | 1 | bends but holds |
| 1100 | 82% | 1 | rearranges |
| 1600 | 70% | 1 | rearranges |
| 2200 | 53% | 2 | loses its order and sheds a piece |

Pieces at the end of 2200 K: K19Br19 and KBr